# Geometry and vibrations of ONC[C@]1(C[C@H](c2ncon2)[C@H](O)F)CNCCOC1, C11H19FN4O4, calculated (isolated molecules, Å, at the energy minimum)

39
ONC[C@]1(C[C@H](c2ncon2)[C@H](O)F)CNCCOC1 C11H19FN4O4
H 3.5513 0.6870 -0.2014
H -1.8371 -0.4752 0.9910
N -1.3212 1.2947 2.8471
H -1.1149 2.7177 -4.0643
C -0.1235 1.4830 2.0370
H 0.2364 -1.0535 2.4586
H -1.8200 1.0186 0.1015
H 0.4955 -1.6858 0.8355
C 1.0675 1.1197 -0.0371
C -1.2527 0.1045 0.2729
H -0.2593 2.4612 1.5645
O -1.0205 0.3332 3.8802
O 1.6901 0.2290 -0.9503
H 3.9577 -1.4083 0.9062
H 2.4105 -1.2685 2.5398
N -1.2168 1.5258 -2.3012
C -2.4272 -1.5725 -1.1927
H -0.3328 -1.3795 -1.0224
H 0.5249 1.8595 -0.6257
H 0.7777 1.5294 2.6582
C -1.0683 1.7680 -3.5604
H -1.7931 -0.2364 3.8655
C -1.1811 -0.6955 -1.0325
H -1.4621 2.1524 3.3688
C 0.0932 0.4398 0.9311
O -0.8288 0.6972 -4.3102
H -2.0016 -1.9846 -3.0138
N 2.1576 -0.7386 1.7199
H 2.5242 -2.1529 0.1800
H 3.4628 -0.6113 -1.4096
C 2.9787 -0.1859 -0.5310
N -0.8076 -0.3823 -3.4220
F -3.5250 -0.7238 -1.3117
C 0.7166 -0.8446 1.5055
O -2.3878 -2.4372 -2.2504
C 2.9343 -1.2149 0.5808
H 1.8365 1.6367 0.5435
C -1.0422 0.1589 -2.2561
H -2.5919 -2.1651 -0.2946

Frequencies (harmonic, cm-1): 21, 31, 53, 56, 76, 86, 104, 128, 152, 164, 204, 222, 235, 267, 292, 302, 318, 323, 344, 372, 381, 414, 454, 479, 508, 521, 546, 560, 588, 614, 628, 648, 708, 750, 809, 838, 849, 854, 875, 884, 910, 914, 930, 961, 966, 982, 988, 1000, 1010, 1049, 1061, 1073, 1085, 1107, 1129, 1152, 1156, 1163, 1176, 1178, 1200, 1221, 1266, 1279, 1284, 1300, 1304, 1316, 1330, 1349, 1350, 1362, 1374, 1378, 1390, 1394, 1399, 1405, 1413, 1426, 1438, 1470, 1477, 1481, 1483, 1490, 1496, 1502, 1504, 1513, 1518, 1590, 2958, 2977, 3002, 3012, 3025, 3047, 3055, 3076, 3092, 3095, 3098, 3101, 3110, 3116, 3278, 3487, 3565, 3694, 3826
Zero-point energy: 855.2 kJ/mol
Entropy at 298.15 K (vibrations below 60 cm^-1 counted as 60): 587.1 J/(mol K)
Rotational constants (GHz): 0.439, 0.260, 0.215